Distorted molecules: calculated positions (bohr), displacements from the relaxed shape (bohr), forces (hartree/bohr, ±0.00018) and work on the way back, half of force times distance (hartree); atoms in the order of the SMILES, hydrogens last

# C=CO[C@H](/C=C\C#N)CC(C)=O

atom x y z dx dy dz Fx Fy Fz work
C1 -4.661 1.242 2.795 0.000 0.000 0.000 0.0002 -0.0002 -0.0002 0.0000
C2 -2.844 2.763 1.948 0.000 0.000 0.000 -0.0004 0.0007 0.0003 0.0000
O3 -0.845 2.168 0.438 0.000 0.000 0.000 0.0004 -0.0009 0.0004 0.0000
C4 -0.584 -0.412 -0.282 0.000 0.000 0.000 -0.0023 -0.0035 0.0003 0.0000
C5 0.396 -1.947 1.890 0.000 0.000 0.000 -0.0014 -0.0379 0.0230 0.0000
C6 -0.367 -4.341 2.614 0.066 -0.085 0.125 -0.0449 0.0776 -0.0983 0.0109
C7 -2.423 -5.460 1.113 0.000 0.000 0.000 0.0171 -0.0015 0.0193 0.0000
N8 -4.051 -6.409 -0.005 0.000 0.000 0.000 0.0005 0.0028 -0.0012 0.0000
C9 1.222 -0.411 -2.534 0.000 0.000 0.000 0.0005 -0.0009 0.0000 0.0000
C10 3.716 0.856 -1.873 0.000 0.000 0.000 0.0001 -0.0004 0.0003 0.0000
C11 4.239 3.369 -3.077 0.000 0.000 0.000 0.0001 0.0006 0.0002 0.0000
O12 5.175 -0.143 -0.417 0.000 0.000 0.000 -0.0001 0.0001 -0.0003 0.0000
H13 -4.768 -0.753 2.394 0.000 0.000 0.000 0.0000 0.0000 0.0001 0.0000
H14 -6.123 2.062 3.953 0.000 0.000 0.000 0.0000 -0.0001 0.0000 0.0000
H15 -2.800 4.754 2.398 0.000 0.000 0.000 0.0000 -0.0004 -0.0001 0.0000
H16 -2.409 -1.146 -0.909 0.000 0.000 0.000 -0.0002 -0.0002 -0.0002 0.0000
H17 1.911 -1.113 2.978 0.000 0.000 0.000 0.0005 0.0025 -0.0010 0.0000
H18 0.377 -5.307 4.038 0.000 0.000 0.000 0.0301 -0.0385 0.0572 0.0000
H19 0.299 0.555 -4.099 0.000 0.000 0.000 -0.0001 0.0001 0.0002 0.0000
H20 1.603 -2.361 -3.079 0.000 0.000 0.000 -0.0001 0.0003 0.0001 0.0000
H21 6.046 4.103 -2.441 0.000 0.000 0.000 -0.0002 -0.0001 0.0000 0.0000
H22 2.717 4.672 -2.589 0.000 0.000 0.000 0.0002 -0.0002 0.0000 0.0000
H23 4.238 3.172 -5.128 0.000 0.000 0.000 0.0000 -0.0001 -0.0003 0.0000

Sum of the work: 0.0109 hartree. Energy above the relaxed shape: 0.0104 hartree

# CS(=O)(=O)C[C@](N)(O)C(F)(F)F

atom x y z dx dy dz Fx Fy Fz work
C1 -1.414 2.959 3.319 0.043 -0.277 0.077 -0.1700 0.1261 -0.0714 0.0239
S2 -2.620 2.701 -0.054 -0.213 0.068 -0.166 0.1445 -0.0417 0.0711 0.0227
O3 -0.961 4.078 -1.691 -0.055 -0.119 -0.153 -0.0020 0.0103 -0.0074 0.0000
O4 -5.168 3.028 -0.119 -0.064 0.237 -0.124 -0.1036 0.0096 -0.0058 -0.0048
C5 -1.685 -0.598 -0.310 -0.073 -0.018 0.217 -0.0022 0.0363 -0.0998 0.0111
C6 1.163 -0.885 -1.089 -0.020 0.175 0.039 -0.0048 -0.0793 0.0198 0.0065
N7 2.621 -0.460 1.007 -0.108 0.064 -0.063 0.0661 -0.0213 0.1076 0.0076
O8 2.122 0.376 -3.037 0.082 0.063 0.149 0.0073 -0.0051 -0.0321 0.0023
C9 1.695 -3.798 -1.799 0.249 0.045 0.143 -0.0823 -0.0474 -0.0736 0.0166
F10 0.742 -5.413 -0.032 -0.019 -0.042 -0.003 0.0231 0.0209 -0.0025 0.0007
F11 3.878 -4.705 -2.686 0.054 -0.315 -0.157 -0.0042 0.0275 0.0309 0.0069
F12 0.044 -4.404 -3.972 0.048 0.004 -0.060 0.0225 0.0192 0.0364 0.0005
H13 -2.157 5.185 3.669 -0.171 -0.007 0.083 0.0204 -0.0515 -0.0069 0.0019
H14 0.350 3.135 3.318 -0.220 0.173 -0.062 0.1486 -0.0088 0.0090 0.0174
H15 -2.708 2.078 4.417 -0.212 0.088 -0.085 -0.0216 -0.0443 0.0385 0.0013
H16 -2.498 -1.624 1.157 -0.239 0.082 0.088 -0.0036 -0.0206 0.0251 -0.0007
H17 -2.642 -0.974 -2.147 0.134 0.059 0.018 -0.0032 -0.0119 0.0127 0.0005
H18 4.516 -0.666 0.559 -0.050 -0.074 0.018 -0.0154 0.0088 -0.0013 0.0000
H19 2.472 -1.872 2.578 0.012 -0.042 0.135 -0.0087 0.0415 -0.0485 0.0042
H20 1.400 1.995 -3.070 -0.028 -0.035 -0.074 -0.0109 0.0317 -0.0016 0.0003

Sum of the work: 0.1186 hartree. Energy above the relaxed shape: 0.1262 hartree

# CC[C@H](O)/C=C\C(=O)c1ccc(OC)cc1

atom x y z dx dy dz Fx Fy Fz work
C1 -8.141 6.501 -0.134 0.037 0.002 0.013 -0.0186 0.0103 -0.0121 0.0004
C2 -6.362 5.623 -2.128 -0.032 0.042 0.018 0.0234 -0.0257 -0.0053 0.0010
C3 -3.862 4.634 -0.957 0.031 0.046 0.057 -0.0155 -0.0171 -0.0225 0.0013
O4 -2.647 6.636 0.221 0.030 0.010 -0.013 0.0146 0.0026 0.0173 -0.0001
C5 -2.165 3.513 -3.026 0.027 0.006 0.009 -0.0073 0.0013 0.0122 0.0000
C6 -0.186 1.981 -2.629 0.023 0.001 0.014 -0.0076 0.0067 0.0097 0.0000
C7 0.674 1.212 -0.095 0.020 0.029 0.006 -0.0013 0.0235 0.0362 -0.0004
O8 0.322 2.618 1.826 0.048 0.111 0.062 0.0091 -0.0356 -0.0428 0.0031
C9 2.049 -1.237 0.106 0.008 0.003 -0.038 0.0030 -0.0009 0.0151 0.0003
C10 3.274 -1.844 2.392 -0.020 -0.094 -0.012 -0.0021 0.0354 0.0196 0.0018
C11 4.584 -4.039 2.801 -0.018 -0.044 0.044 -0.0044 -0.0155 -0.0257 0.0002
C12 4.618 -5.825 0.795 -0.029 -0.042 -0.022 0.0053 0.0062 0.0061 0.0003
O13 5.849 -8.037 0.939 -0.010 -0.008 -0.017 0.0049 -0.0041 0.0108 0.0001
C14 7.146 -8.559 3.276 -0.011 0.023 0.045 -0.0136 0.0056 -0.0315 0.0006
C15 3.433 -5.349 -1.501 0.053 -0.045 -0.051 -0.0187 0.0523 0.0272 0.0024
C16 2.140 -3.028 -1.815 0.038 0.025 -0.034 -0.0003 -0.0150 -0.0098 0.0000
H17 -7.309 7.986 0.960 0.030 -0.018 -0.009 0.0041 0.0080 0.0069 0.0000
H18 -8.668 4.992 1.083 0.025 0.026 -0.048 -0.0026 -0.0138 0.0131 0.0005
H19 -9.901 7.199 -0.973 0.006 -0.010 0.039 0.0036 0.0011 0.0016 0.0000
H20 -7.144 4.043 -3.272 0.039 -0.034 0.004 0.0012 0.0094 0.0068 0.0001
H21 -5.866 7.118 -3.424 -0.016 0.001 0.015 0.0006 0.0069 -0.0051 0.0000
H22 -4.374 3.073 0.357 -0.042 -0.029 0.000 0.0054 0.0095 -0.0015 0.0003
H23 -1.254 5.857 1.170 0.051 0.007 0.015 -0.0098 0.0056 -0.0069 0.0003
H24 -2.645 3.982 -4.949 -0.023 -0.054 0.019 -0.0005 0.0019 -0.0047 0.0001
H25 0.840 1.273 -4.208 -0.023 -0.033 0.039 0.0063 -0.0041 -0.0087 0.0002
H26 3.258 -0.376 3.909 0.028 -0.025 0.020 -0.0025 -0.0147 -0.0152 0.0000
H27 5.560 -4.420 4.536 -0.004 -0.088 0.015 -0.0003 0.0023 0.0035 0.0001
H28 7.960 -10.328 2.888 -0.037 0.104 -0.074 0.0106 -0.0234 0.0041 0.0016
H29 5.850 -8.604 4.803 -0.012 0.036 -0.028 -0.0115 -0.0031 0.0155 0.0002
H30 8.587 -7.205 3.592 -0.053 -0.007 -0.001 0.0142 0.0147 0.0042 0.0004
H31 3.360 -6.684 -2.922 -0.069 0.041 -0.008 0.0034 -0.0270 -0.0254 0.0006
H32 1.105 -2.682 -3.577 -0.010 0.043 -0.040 0.0069 -0.0033 0.0072 0.0002

Sum of the work: 0.0154 hartree. Energy above the relaxed shape: 0.0155 hartree

# COC[C@H](CN)CC1CCC1

atom x y z dx dy dz Fx Fy Fz work
C1 -0.281 5.382 -3.700 0.079 0.004 0.002 -0.0543 -0.0026 0.0095 0.0021
O2 -0.736 3.810 -1.573 -0.075 -0.058 -0.039 0.0197 0.0293 0.0111 0.0018
C3 -1.543 1.383 -2.116 0.003 -0.044 0.051 -0.0314 0.0125 -0.0439 0.0014
C4 -2.086 -0.009 0.242 -0.052 0.030 -0.008 0.0270 -0.0328 0.0123 0.0012
C5 -4.287 1.015 1.654 0.014 -0.029 -0.009 -0.0207 0.0206 0.0106 0.0005
N6 -6.640 0.706 0.187 -0.021 -0.044 0.000 -0.0094 0.0026 0.0089 0.0000
C7 0.313 -0.061 2.026 0.034 0.070 0.049 -0.0304 -0.0288 -0.0270 0.0022
C8 2.561 -1.253 0.772 -0.042 0.000 0.021 0.0139 -0.0009 -0.0073 0.0004
C9 2.562 -4.097 -0.133 0.025 -0.041 -0.049 0.0008 0.0235 0.0325 0.0013
C10 5.268 -4.272 0.856 -0.041 0.021 0.059 0.0224 -0.0165 -0.0217 0.0013
C11 4.875 -1.919 2.465 -0.015 0.001 0.025 -0.0136 -0.0062 -0.0075 0.0000
H12 0.361 7.194 -3.039 0.063 -0.028 0.048 0.0018 0.0044 0.0041 -0.0001
H13 1.018 4.610 -4.978 -0.011 0.051 0.019 0.0237 -0.0151 -0.0174 0.0007
H14 -2.133 5.623 -4.756 0.019 0.029 -0.043 0.0191 0.0008 0.0090 0.0000
H15 -3.377 1.590 -3.253 -0.073 0.020 -0.006 0.0221 -0.0102 0.0102 0.0009
H16 -0.120 0.448 -3.282 0.017 -0.008 0.058 -0.0008 -0.0058 -0.0017 0.0000
H17 -2.533 -2.000 -0.387 -0.031 -0.022 -0.065 0.0048 0.0153 0.0091 0.0005
H18 -4.390 0.124 3.534 0.015 -0.030 0.003 0.0005 0.0015 -0.0038 0.0000
H19 -4.000 3.080 1.974 -0.016 0.023 0.014 -0.0020 -0.0145 -0.0024 0.0002
H20 -7.197 -1.149 0.250 -0.009 -0.074 0.042 0.0003 0.0121 0.0006 0.0004
H21 -8.075 1.808 0.932 -0.037 0.034 -0.023 0.0141 -0.0144 -0.0062 0.0004
H22 -0.224 -1.154 3.670 -0.030 0.109 0.028 0.0006 -0.0022 0.0076 0.0000
H23 0.700 1.819 2.563 -0.001 0.042 -0.082 0.0067 0.0227 0.0085 -0.0001
H24 3.181 -0.042 -0.792 -0.058 0.031 0.027 0.0014 -0.0025 0.0018 0.0001
H25 1.370 -5.146 1.140 0.097 -0.011 0.004 -0.0102 -0.0068 0.0015 0.0005
H26 2.173 -4.541 -2.040 0.075 -0.056 0.008 -0.0047 -0.0037 -0.0201 0.0002
H27 6.628 -3.973 -0.711 0.014 -0.062 0.035 -0.0060 0.0029 0.0091 0.0000
H28 5.813 -6.080 1.714 -0.062 -0.048 -0.023 -0.0016 0.0070 0.0033 0.0002
H29 6.378 -0.591 2.649 -0.041 -0.038 0.064 0.0110 0.0102 -0.0015 0.0005
H30 4.246 -2.428 4.326 -0.015 0.002 -0.011 -0.0047 -0.0025 0.0107 0.0000

Sum of the work: 0.0165 hartree. Energy above the relaxed shape: 0.0166 hartree